**Calculated effects of one substituent (gas phase, 298.15 K, ±2 kJ/mol)**

Bond dissociation enthalpy:

substituent	molecule	product	bond dissociation enthalpy (kJ/mol)
H	O=C(CO)Cc1ccc(Cl)cc1	O=[C]CO + [CH2]c1ccc(Cl)cc1	307
methoxycarbonyl	COC(=O)C(O)C(=O)Cc1ccc(Cl)cc1	COC(=O)C(O)[C]=O + [CH2]c1ccc(Cl)cc1	313
cyanomethyl	N#CCC(O)C(=O)Cc1ccc(Cl)cc1	N#CCC(O)[C]=O + [CH2]c1ccc(Cl)cc1	317
silyl	O=C(Cc1ccc(Cl)cc1)C(O)[SiH3]	O=[C]C(O)[SiH3] + [CH2]c1ccc(Cl)cc1	311
bromo	O=C(Cc1ccc(Cl)cc1)C(O)Br	O=[C]C(O)Br + [CH2]c1ccc(Cl)cc1	321
isopropenyl	C=C(C)C(O)C(=O)Cc1ccc(Cl)cc1	C=C(C)C(O)[C]=O + [CH2]c1ccc(Cl)cc1	316

substituent	molecule	product	bond dissociation enthalpy (kJ/mol)
methoxy	COCCO[N+](=O)[O-]	CO[CH]CO[N+](=O)[O-] + [H]	389
vinyl	C=CCCO[N+](=O)[O-]	C=C[CH]CO[N+](=O)[O-] + [H]	364
H	CCO[N+](=O)[O-]	[CH2]CO[N+](=O)[O-] + [H]	431
benzyl	O=[N+]([O-])OCCCc1ccccc1	O=[N+]([O-])OC[CH]Cc1ccccc1 + [H]	418
bromo	O=[N+]([O-])OCCBr	O=[N+]([O-])OC[CH]Br + [H]	413
cyclopropyl	O=[N+]([O-])OCCC1CC1	O=[N+]([O-])OC[CH]C1CC1 + [H]	405
acetamido	CC(=O)NCCO[N+](=O)[O-]	CC(=O)N[CH]CO[N+](=O)[O-] + [H]	385
trifluoromethyl	O=[N+]([O-])OCCC(F)(F)F	O=[N+]([O-])OC[CH]C(F)(F)F + [H]	434

Proton affinity:

substituent	molecule	product	proton affinity (kJ/mol)
cyclopropyl	O=C(O)c1ccnc(C2CC2)n1	O=C(O)c1cc[nH+]c(C2CC2)n1	885
4-methylphenyl	Cc1ccc(-c2nccc(C(=O)O)n2)cc1	Cc1ccc(-c2nc(C(=O)O)cc[nH+]2)cc1	904
carbamoyl	NC(=O)c1nccc(C(=O)O)n1	NC(=O)c1nc(C(=O)O)cc[nH+]1	890
methoxy	COc1nccc(C(=O)O)n1	COc1nc(C(=O)O)cc[nH+]1	890
acetoxy	CC(=O)Oc1nccc(C(=O)O)n1	CC(=O)Oc1nc(C(=O)O)cc[nH+]1	887
ethynyl	C#Cc1nccc(C(=O)O)n1	C#Cc1nc(C(=O)O)cc[nH+]1	868
methoxycarbonyl	COC(=O)c1nccc(C(=O)O)n1	COC(=O)c1nc(C(=O)O)cc[nH+]1	884
acetyl	CC(=O)c1nccc(C(=O)O)n1	CC(=O)c1nc(C(=O)O)cc[nH+]1	884